Conformers, computed (isolated molecules, atoms numbered as in the SMILES, hydrogens last, machine-learned potential, ±0.1 kcal/mol)

O=S(=O)(N[C@@H]1CC[C@H]2CCCN[C@H]21)c1cnnc2ccccc12

| conformer | shape | ΔE (kcal/mol) |
| --- | --- | --- |
| 1 | O1-S2-N4-C5 37°; S2-N4-C5-C6 -100°; O1-S2-C14-C15 -1°; C7 on C8 equatorial; C5 on C13 axial | 0.00 |
| 2 | O1-S2-N4-C5 55°; S2-N4-C5-C6 -150°; O1-S2-C14-C15 157°; C7 on C8 axial; C5 on C13 equatorial | 0.12 |
| 3 | O1-S2-N4-C5 -157°; S2-N4-C5-C6 -162°; O1-S2-C14-C15 135°; C7 on C8 axial; C5 on C13 equatorial | 0.49 |
| 4 | O1-S2-N4-C5 34°; S2-N4-C5-C6 -174°; O1-S2-C14-C15 1°; C7 on C8 axial; C5 on C13 equatorial | 0.53 |

O=S(=O)(N[C@@H]1CC[C@@H]2CCN[C@@H]2CC1)c1cccc2ccccc12

| conformer | shape | ΔE (kcal/mol) |
| --- | --- | --- |
| 1 | O1-S2-N4-C5 -67°; S2-N4-C5-C6 -169°; O1-S2-C15-C16 3° | 0.00 |
| 2 | O1-S2-N4-C5 -35°; S2-N4-C5-C6 -135°; O1-S2-C15-C16 1° | 0.52 |
| 3 | O1-S2-N4-C5 -55°; S2-N4-C5-C6 -127°; O1-S2-C15-C16 3° | 0.89 |
| 4 | O1-S2-N4-C5 -27°; S2-N4-C5-C6 -152°; O1-S2-C15-C16 2°; hydrogen bond N4-H···N11 1.84 Å | 1.63 |
| 5 | O1-S2-N4-C5 -35°; S2-N4-C5-C6 -145°; O1-S2-C15-C16 0° | 1.73 |